## Reaction enthalpies from bond strengths, calculated (gas phase, 298.15 K, bond dissociation enthalpies in kJ/mol, ±2 kJ/mol)

NCc1ncc(C2CC2)cn1 + Cl (hydrogen chloride) -> NCc1ncc(Cl)cn1 + C1CC1 (cyclopropane): ΔH 50 kJ/mol
  broken: C-C in NCc1ncc(C2CC2)cn1 479, Cl-H in Cl (hydrogen chloride) 431
  formed: C-Cl in NCc1ncc(Cl)cn1 405, C-H in C1CC1 (cyclopropane) 455